Proton affinities, computed (isolated molecules, 298.15 K, from a machine-learned potential, ±1.9 kJ/mol):

**CC(N)(O)CC#N**

| ion formed | atom | proton affinity (kJ/mol) |
| --- | --- | --- |
| CC([NH3+])(O)CC#N | N | 872.1 |
| CC(N)(O)CC#[NH+] | N | 807.0 |

**CC(N)(O)CCl**

| ion formed | atom | proton affinity (kJ/mol) |
| --- | --- | --- |
| CC([NH3+])(O)CCl | N | 895.4 |

**CC(N)(O)CN**

| ion formed | atom | proton affinity (kJ/mol) |
| --- | --- | --- |
| CC(N)(O)C[NH3+] | N | 944.2 |
| CC([NH3+])(O)CN | N | 938.5 |

**CC(N)(O)CO**

| ion formed | atom | proton affinity (kJ/mol) |
| --- | --- | --- |
| CC([NH3+])(O)CO | N | 921.6 |

**CC(N)(O)OC(F)(F)F**

| ion formed | atom | proton affinity (kJ/mol) |
| --- | --- | --- |
| CC([NH3+])(O)OC(F)(F)F | N | 861.4 |

**CC(N)(O)[N+](=O)[O-]**

| ion formed | atom | proton affinity (kJ/mol) |
| --- | --- | --- |
| CC([NH3+])(O)[N+](=O)[O-] | N | 830.2 |

**CC(N)(O)[Si](C)(C)C**

| ion formed | atom | proton affinity (kJ/mol) |
| --- | --- | --- |
| CC([NH3+])(O)[Si](C)(C)C | N | 929.2 |

**CC(N)(O)c1ccco1**

| ion formed | atom | proton affinity (kJ/mol) |
| --- | --- | --- |
| CC([NH3+])(O)c1ccco1 | N | 918.0 |

**CC(N)(O)c1cccs1**

| ion formed | atom | proton affinity (kJ/mol) |
| --- | --- | --- |
| CC([NH3+])(O)c1cccs1 | N | 912.2 |

**CCC(N)(O)C1CC1**

| ion formed | atom | proton affinity (kJ/mol) |
| --- | --- | --- |
| CCC([NH3+])(O)C1CC1 | N | 927.8 |

**CCC(N)(O)CCC#N**

| ion formed | atom | proton affinity (kJ/mol) |
| --- | --- | --- |
| CCC([NH3+])(O)CCC#N | N | 918.4 |
| CCC(N)(O)CCC#[NH+] | N | 832.4 |

**CCC(N)(O)CCCO**

| ion formed | atom | proton affinity (kJ/mol) |
| --- | --- | --- |
| CCC([NH3+])(O)CCCO | N | 950.6 |